# Effects of one substituent, computed (isolated molecules, 298.15 K, ±0.02 eV)

## Bond dissociation enthalpy

| substituent | molecule | product | bond dissociation enthalpy (eV) |
| --- | --- | --- | --- |
| methyl | Cc1ncc[nH]1 | Cc1nc[c][nH]1 + [H] | 5.206 |
| ethyl | CCc1ncc[nH]1 | CCc1nc[c][nH]1 + [H] | 5.208 |
| aminomethyl | NCc1ncc[nH]1 | NCc1nc[c][nH]1 + [H] | 5.209 |
| phenyl | c1ccc(-c2ncc[nH]2)cc1 | [c]1cnc(-c2ccccc2)[nH]1 + [H] | 5.216 |
| formyl | O=Cc1ncc[nH]1 | O=Cc1nc[c][nH]1 + [H] | 5.219 |
| chloro | Clc1ncc[nH]1 | Clc1nc[c][nH]1 + [H] | 5.228 |
| carbamoyl | NC(=O)c1ncc[nH]1 | NC(=O)c1nc[c][nH]1 + [H] | 5.236 |
| trifluoromethyl | FC(F)(F)c1ncc[nH]1 | FC(F)(F)c1nc[c][nH]1 + [H] | 5.247 |

## Deprotonation enthalpy

| substituent | molecule | product | deprotonation enthalpy (eV) |
| --- | --- | --- | --- |
| 4-cyanophenyl | N#Cc1ccc(NC(=S)NCF)cc1 | N#Cc1ccc(NC(=S)[N-]CF)cc1 | 13.944 |
| formyl | O=CNC(=S)NCF | O=CNC(=S)[N-]CF | 14.245 |
| vinyl | C=CNC(=S)NCF | C=CNC(=S)[N-]CF | 14.451 |
| propargyl | C#CCNC(=S)NCF | C#CCNC(=S)[N-]CF | 14.607 |
| H | NC(=S)NCF | NC(=S)[N-]CF | 14.729 |
| ethyl | CCNC(=S)NCF | CCNC(=S)[N-]CF | 14.768 |
| dimethylamino | CN(C)NC(=S)NCF | CN(C)NC(=S)[N-]CF | 14.847 |

## Proton affinity

| substituent | molecule | product | proton affinity (eV) |
| --- | --- | --- | --- |
| bromo | NC(=S)CBr | NC(=[SH+])CBr | 8.884 |
| mercapto | NC(=S)CS | NC(=[SH+])CS | 9.074 |
| 4-nitrophenyl | NC(=S)Cc1ccc([N+](=O)[O-])cc1 | NC(=[SH+])Cc1ccc([N+](=O)[O-])cc1 | 9.100 |
| 4-(trifluoromethyl)phenyl | NC(=S)Cc1ccc(C(F)(F)F)cc1 | NC(=[SH+])Cc1ccc(C(F)(F)F)cc1 | 9.170 |
| 4-chlorophenyl | NC(=S)Cc1ccc(Cl)cc1 | NC(=[SH+])Cc1ccc(Cl)cc1 | 9.304 |
| isopropyl | CC(C)CC(N)=S | CC(C)CC(N)=[SH+] | 9.306 |
| hydroxymethyl | NC(=S)CCO | NC(=[SH+])CCO | 9.371 |
| dimethylphosphino | CP(C)CC(N)=S | CP(C)CC(N)=[SH+] | 9.371 |